Computed enthalpies of isomers (gas phase, 298.15 K):

**C8H15NO2 (±0.5 kcal/mol)**

isomer: enthalpy above the lowest of these (kcal/mol)
CC(=O)N[C@H]1CCC[C@@H](O)C1: 0.0
COC(=O)[C@@H]1CC[C@@H](N)CC1: 7.9
CO[C@H]1CCC[C@H](C(N)=O)C1: 9.5
CO[C@@H]1CC[C@@H](C(N)=O)CC1: 9.9
C=CC[C@H](CN)CCC(=O)O: 20.9
CC(C)(C)C[C@](O)(C#N)CO: 25.9
CC(=O)N[C@H](CO)CC1CC1: 29.0
CC(=O)ON1CCC(C)CC1: 41.1
C1CNO[C@H]2OCCC[C@@H]2C1: 60.9
C=C[C@H](O)OC/C=C/N(C)C: 63.4
CC#CC(CCN)(OC)OC: 78.6
CC(C)(C)C/C=C/CON=O: 87.9

**C10H17Br (±0.2 kcal/mol)**

C[C@H]1CC[C@H](C2CC2)[C@H](Br)C1: 0.0
C[C@H]1CC[C@H](C2CC2)[C@@H](Br)C1: 0.5
C[C@H]1CC[C@@H](C2CC2)[C@H](Br)C1: 1.1
C[C@H]1CC[C@@H](C2CC2)[C@@H](Br)C1: 5.9

**C12H15F3Si (±0.3 kcal/mol)**

C[Si](C)(C)/C=C/c1ccc(C(F)(F)F)cc1: 0.0
C[Si](C)(C)/C=C\c1ccc(C(F)(F)F)cc1: 3.3